Electron affinities of radicals (calculated, gas phase, 298.15 K, ±2 kJ/mol)

{"radical": "CC(C)([CH]C=O)c1ccccc1", "anion": "CC(C)([CH-]C=O)c1ccccc1", "electron_affinity_kj_per_mol": 198}
{"radical": "CC(C)COc1cccc(C([NH])=O)c1", "anion": "CC(C)COc1cccc(C([NH-])=O)c1", "electron_affinity_kj_per_mol": 295}
{"radical": "O=Cc1ncc([S])cn1", "anion": "O=Cc1ncc([S-])cn1", "electron_affinity_kj_per_mol": 324}